**Calculated conformers (gas phase, atoms numbered as in the SMILES, hydrogens last, ±0.1 kcal/mol)**

C#C[C@]1(S(C)(=O)=O)[C@H](Oc2cc(N(C)C)cnn2)CCS[C@H]1Br:

conformer	shape	relative energy (kcal/mol)
1	C2-C3-S4-C5 -34°; C3-C8-O9-C10 150°; C8-O9-C10-C11 -171°; C11-C12-N13-C14 11°; C2 on C3 axial; S4 on C3 equatorial; O9 on C8 equatorial; Br23 on C22 axial	0.00
2	C2-C3-S4-C5 -36°; C3-C8-O9-C10 131°; C8-O9-C10-C11 24°; C11-C12-N13-C14 -12°; C2 on C3 axial; S4 on C3 equatorial; O9 on C8 equatorial; Br23 on C22 axial	2.75
3	C2-C3-S4-C5 82°; C3-C8-O9-C10 146°; C8-O9-C10-C11 -164°; C11-C12-N13-C14 163°; C2 on C3 axial; S4 on C3 equatorial; O9 on C8 equatorial; Br23 on C22 axial	2.91
4	C2-C3-S4-C5 82°; C3-C8-O9-C10 148°; C8-O9-C10-C11 -166°; C11-C12-N13-C14 -165°; C2 on C3 axial; S4 on C3 equatorial; O9 on C8 equatorial; Br23 on C22 axial	3.07

C#C[C@]1(S(C)(=O)=O)[C@@H](Oc2cc(N(C)C)cnn2)CCS[C@H]1Br:

conformer	shape	relative energy (kcal/mol)
1	C2-C3-S4-C5 65°; C3-C8-O9-C10 -144°; C8-O9-C10-C11 163°; C11-C12-N13-C14 -164°; C2 on C3 axial; S4 on C3 equatorial; O9 on C8 axial; Br23 on C22 axial	0.00
2	C2-C3-S4-C5 -31°; C3-C8-O9-C10 -146°; C8-O9-C10-C11 180°; C11-C12-N13-C14 12°; C2 on C3 equatorial; S4 on C3 axial; O9 on C8 equatorial; Br23 on C22 equatorial	2.04
3	C2-C3-S4-C5 178°; C3-C8-O9-C10 -141°; C8-O9-C10-C11 -18°; C11-C12-N13-C14 -8°; C2 on C3 axial; S4 on C3 equatorial; O9 on C8 axial; Br23 on C22 axial	2.67
4	C2-C3-S4-C5 84°; C3-C8-O9-C10 -143°; C8-O9-C10-C11 173°; C11-C12-N13-C14 164°; C2 on C3 equatorial; S4 on C3 axial; O9 on C8 equatorial; Br23 on C22 equatorial	3.26

C#C[C@@]1(S(C)(=O)=O)[C@H](Oc2cc(N(C)C)cnn2)CCS[C@H]1Br:

conformer	shape	relative energy (kcal/mol)
1	C2-C3-S4-C5 -31°; C3-C8-O9-C10 143°; C8-O9-C10-C11 -158°; C11-C12-N13-C14 164°; C2 on C3 axial; S4 on C3 equatorial; O9 on C8 axial; Br23 on C22 equatorial	0.00
2	C2-C3-S4-C5 36°; C3-C8-O9-C10 147°; C8-O9-C10-C11 -176°; C11-C12-N13-C14 165°; C2 on C3 equatorial; S4 on C3 axial; O9 on C8 equatorial; Br23 on C22 axial	2.04
3	C2-C3-S4-C5 80°; C3-C8-O9-C10 147°; C8-O9-C10-C11 -176°; C11-C12-N13-C14 -10°; C2 on C3 axial; S4 on C3 equatorial; O9 on C8 axial; Br23 on C22 equatorial	3.67

CO/C(Cc1ccc(Cl)cc1)=N/COC(C)=O:

conformer	shape	relative energy (kcal/mol)
1	C1-O2-C3-C4 -180°; O2-C3-C4-C5 -43°; C3-C4-C5-C6 -79°; C3-N12-C13-O14 -125°; N12-C13-O14-C15 81°	0.00
2	C1-O2-C3-C4 -175°; O2-C3-C4-C5 70°; C3-C4-C5-C6 -125°; C3-N12-C13-O14 157°; N12-C13-O14-C15 -79°	0.10
3	C1-O2-C3-C4 178°; O2-C3-C4-C5 -108°; C3-C4-C5-C6 -123°; C3-N12-C13-O14 -96°; N12-C13-O14-C15 165°	0.38
4	C1-O2-C3-C4 179°; O2-C3-C4-C5 -86°; C3-C4-C5-C6 28°; C3-N12-C13-O14 -52°; N12-C13-O14-C15 -79°	0.56
5	C1-O2-C3-C4 179°; O2-C3-C4-C5 -103°; C3-C4-C5-C6 62°; C3-N12-C13-O14 172°; N12-C13-O14-C15 -179°	1.45

CC(=O)Oc1cnc(-c2ccccc2)nc1:

conformer	shape	relative energy (kcal/mol)
1	C1-C2-O4-C5 179°; C2-O4-C5-C6 -63°; N7-C8-C9-C10 -2°	0.00
2	C1-C2-O4-C5 0°; C2-O4-C5-C6 -92°; N7-C8-C9-C10 0°	4.67

O=C(COc1nnno1)N[C@H]1C[C@H]2CCCC[C@H]2S1:

conformer	shape	relative energy (kcal/mol)
1	O1-C2-C3-O4 -166°; C2-C3-O4-C5 77°; C3-O4-C5-N6 6°; O1-C2-N10-C11 3°; C2-N10-C11-C12 74°; C12 on C13 equatorial; S19 on C18 axial	0.00
2	O1-C2-C3-O4 -179°; C2-C3-O4-C5 -180°; C3-O4-C5-N6 0°; O1-C2-N10-C11 -3°; C2-N10-C11-C12 78°; C12 on C13 equatorial; S19 on C18 axial	1.17
3	O1-C2-C3-O4 -34°; C2-C3-O4-C5 -63°; C3-O4-C5-N6 -6°; O1-C2-N10-C11 5°; C2-N10-C11-C12 70°; C12 on C13 equatorial; S19 on C18 axial	1.81
4	O1-C2-C3-O4 -174°; C2-C3-O4-C5 -176°; C3-O4-C5-N6 -178°; O1-C2-N10-C11 -2°; C2-N10-C11-C12 82°; C12 on C13 equatorial; S19 on C18 axial	3.44
5	O1-C2-C3-O4 1°; C2-C3-O4-C5 -74°; C3-O4-C5-N6 -11°; O1-C2-N10-C11 168°; C2-N10-C11-C12 158°; C12 on C13 axial; S19 on C18 equatorial	5.41